Proton affinities, calculated (isolated molecules, 298.15 K, ±0.5 kcal/mol):

**CC(=O)CC=NCOC(C)=O**

ion formed: atom | proton affinity (kcal/mol)
- CC(=O)CC=[NH+]COC(C)=O: N | 227.7
- CC(=O)CC=NCOC(C)=[OH+]: O | 211.9
- CC(=O)CC=NC[OH+]C(C)=O: O | 195.7

**CN(C)C1CC(S)OC1=O**

- C[NH+](C)C1CC(S)OC1=O: N | 223.5
- CN(C)C1CC(S)OC1=[OH+]: O | 207.2
- CN(C)C1CC(S)[OH+]C1=O: O | 183.8
- CN(C)C1CC([SH2+])OC1=O: S | 183.1

**CC(=O)C1CC(C(C)(C)C)CCC1=O**

- CC(=[OH+])C1CC(C(C)(C)C)CCC1=O: O | 213.7
- CC(=O)C1CC(C(C)(C)C)CCC1=[OH+]: O | 213.7

**COc1cccc2nncc(Cl)c12**

- COc1cccc2[nH+]ncc(Cl)c12: N | 226.7
- COc1cccc2n[nH+]cc(Cl)c12: N | 224.7
- C[OH+]c1cccc2nncc(Cl)c12: O | 186.1

**CN(C)CNS(=O)(=O)c1cccc(CN)c1**

- C[NH+](C)CNS(=O)(=O)c1cccc(CN)c1: N | 235.3
- CN(C)CNS(=O)(=O)c1cccc(C[NH3+])c1: N | 224.1

**CS[SiH2]CCC#N**

- C[SH+][SiH2]CCC#N: S | 199.9
- CS[SiH2]CCC#[NH+]: N | 192.4

**CC(C)(C)c1cc(C(C)(C)C)[nH]n1**

- CC(C)(C)c1cc(C(C)(C)C)[nH+][nH]1: N | 228.6

**O=CC1CC2CCCC1C2**

- [OH+]=CC1CC2CCCC1C2: O | 194.9

**CS(=O)(=O)c1cccnc1C#N**

- CS(=O)(=O)c1ccc[nH+]c1C#N: N | 202.2
- CS(=O)(=O)c1cccnc1C#[NH+]: N | 192.2
- CS(=O)(=[OH+])c1cccnc1C#N: O | 188.2

**CP(C)CC(=C=O)CCO**

- C[PH+](C)CC(=C=O)CCO: P | 231.5